Geometry and vibrations of FC(F)C(F)(F)c1cc(O[C@@H]2CC[C@H]3CCCCCC[C@H]3C2)cs1, C18H24F4OS, calculated (isolated molecules, Å, at the energy minimum)

48
FC(F)C(F)(F)c1cc(O[C@@H]2CC[C@H]3CCCCCC[C@H]3C2)cs1
F -2.14 -0.90 5.24
C -1.69 -1.96 4.55
F -1.93 -1.75 3.24
C -0.19 -2.12 4.77
F 0.18 -3.23 4.07
F -0.02 -2.39 6.09
C 0.63 -0.95 4.36
C 0.98 -0.63 3.08
C 1.71 0.60 3.02
O 2.23 1.18 1.92
C 1.70 0.76 0.65
C 2.60 1.35 -0.41
C 2.07 0.96 -1.79
C 0.61 1.37 -2.01
C 0.18 0.98 -3.42
C -1.31 1.15 -3.72
C -2.02 -0.15 -4.09
C -1.74 -1.35 -3.19
C -1.86 -1.12 -1.68
C -0.59 -0.67 -0.93
C -0.30 0.84 -0.89
C 0.28 1.26 0.47
C 1.87 1.16 4.26
S 1.17 0.21 5.49
H -2.23 -2.85 4.87
H 0.73 -1.25 2.23
H 1.74 -0.33 0.59
H 2.61 2.43 -0.30
H 3.62 0.99 -0.28
H 2.69 1.42 -2.57
H 2.15 -0.12 -1.92
H 0.56 2.47 -1.94
H 0.47 -0.07 -3.58
H 0.78 1.56 -4.13
H -1.45 1.86 -4.54
H -1.81 1.59 -2.86
H -3.10 0.03 -4.11
H -1.75 -0.43 -5.11
H -2.43 -2.14 -3.47
H -0.74 -1.75 -3.39
H -2.67 -0.41 -1.47
H -2.17 -2.06 -1.23
H -0.70 -1.01 0.10
H 0.27 -1.22 -1.33
H -1.27 1.35 -0.97
H -0.37 0.89 1.27
H 0.30 2.35 0.55
H 2.39 2.08 4.49

Harmonic vibrations (cm^-1): 11, 22, 30, 34, 72, 77, 81, 99, 111, 160, 182, 211, 218, 221, 236, 247, 257, 280, 292, 308, 322, 341, 355, 364, 389, 398, 441, 449, 475, 488, 501, 517, 540, 559, 564, 604, 626, 643, 658, 707, 716, 748, 751, 758, 793, 825, 840, 847, 883, 892, 900, 922, 933, 953, 957, 976, 1010, 1020, 1031, 1035, 1060, 1063, 1079, 1092, 1105, 1120, 1133, 1140, 1146, 1149, 1158, 1169, 1173, 1198, 1203, 1209, 1218, 1238, 1254, 1261, 1264, 1280, 1290, 1308, 1315, 1319, 1327, 1346, 1348, 1354, 1364, 1376, 1382, 1385, 1391, 1395, 1399, 1402, 1408, 1413, 1418, 1420, 1432, 1484, 1488, 1489, 1491, 1493, 1494, 1498, 1511, 1514, 1520, 1610, 2988, 3010, 3015, 3016, 3019, 3020, 3026, 3028, 3036, 3037, 3040, 3049, 3053, 3056, 3064, 3068, 3071, 3077, 3080, 3089, 3095, 3114, 3238, 3260
Zero-point energy: 250.9 kcal/mol
Entropy at 298.15 K (vibrations below 60 cm^-1 counted as 60): 650.4 J/(mol K)
Rotational constants (GHz): 0.370, 0.113, 0.094